# Bond dissociation enthalpies, computed (isolated molecules, 298.15 K, ±2 kJ/mol)

## COC(=O)CNC(=O)NCBr

bond	radicals formed	bond dissociation enthalpy (kJ/mol)
N-H	COC(=O)C[N]C(=O)NCBr + hydrogen atom ([H])	447
N-H	COC(=O)CNC(=O)[N]CBr + hydrogen atom ([H])	437
C-O	methoxy radical (C[O]) + O=[C]CNC(=O)NCBr	429
C-H	[CH2]OC(=O)CNC(=O)NCBr + hydrogen atom ([H])	421
C-N	COC(=O)C[NH] + O=[C]NCBr	406
C-H	COC(=O)CNC(=O)N[CH]Br + hydrogen atom ([H])	405
C-N	COC(=O)CN[C]=O + [NH]CBr	400
C-N	COC(=O)CNC([NH])=O + [CH2]Br	386
C-O	methyl radical ([CH3]) + [O]C(=O)CNC(=O)NCBr	377
C-N	[CH2]C(=O)OC + [NH]C(=O)NCBr	372
C-C	CO[C]=O + [CH2]NC(=O)NCBr	370
C-H	COC(=O)[CH]NC(=O)NCBr + hydrogen atom ([H])	353
C-Br	[CH2]NC(=O)NCC(=O)OC + bromine atom ([Br])	276

## OCCNC(=S)Nc1ccco1

bond	radicals formed	bond dissociation enthalpy (kJ/mol)
C-H	OCCNC(=S)Nc1[c]cco1 + hydrogen atom ([H])	502
C-H	OCCNC(=S)Nc1c[c]co1 + hydrogen atom ([H])	502
C-H	OCCNC(=S)Nc1cc[c]o1 + hydrogen atom ([H])	499
O-H	[O]CCNC(=S)Nc1ccco1 + hydrogen atom ([H])	439
C-N	[NH]C(=S)NCCO + [c]1ccco1	431
N-H	OCC[N]C(=S)Nc1ccco1 + hydrogen atom ([H])	408
C-O	hydroxyl radical ([OH]) + [CH2]CNC(=S)Nc1ccco1	403
C-H	OC[CH]NC(=S)Nc1ccco1 + hydrogen atom ([H])	389
C-H	O[CH]CNC(=S)Nc1ccco1 + hydrogen atom ([H])	386
C-N	[NH]CCO + S=[C]Nc1ccco1	383
C-N	[CH2]CO + [NH]C(=S)Nc1ccco1	346
C-C	[CH2]O + [CH2]NC(=S)Nc1ccco1	343
N-H	OCCNC(=S)[N]c1ccco1 + hydrogen atom ([H])	341
C-N	OCCN[C]=S + [NH]c1ccco1	277

## NC(=O)c1ccc(Cc2ccccc2)[nH]1

bond	radicals formed	bond dissociation enthalpy (kJ/mol)
C-H	NC(=O)c1c[c]c(Cc2ccccc2)[nH]1 + hydrogen atom ([H])	499
C-H	NC(=O)c1[c]cc(Cc2ccccc2)[nH]1 + hydrogen atom ([H])	496
C-H	NC(=O)c1ccc(Cc2cc[c]cc2)[nH]1 + hydrogen atom ([H])	473
C-H	NC(=O)c1ccc(Cc2[c]cccc2)[nH]1 + hydrogen atom ([H])	471
C-C	N[C]=O + [c]1ccc(Cc2ccccc2)[nH]1	471
C-H	NC(=O)c1ccc(Cc2c[c]ccc2)[nH]1 + hydrogen atom ([H])	471
N-H	[NH]C(=O)c1ccc(Cc2ccccc2)[nH]1 + hydrogen atom ([H])	461
C-C	NC(=O)c1cc[c][nH]1 + benzyl radical ([CH2]c1ccccc1)	415
C-N	amino radical ([NH2]) + O=[C]c1ccc(Cc2ccccc2)[nH]1	414
N-H	NC(=O)C1=CC=C(Cc2ccccc2)[N]1 + hydrogen atom ([H])	386
C-C	[CH2]c1ccc(C(N)=O)[nH]1 + phenyl radical ([c]1ccccc1)	370
C-H	NC(=O)c1ccc([CH]c2ccccc2)[nH]1 + hydrogen atom ([H])	335

## O=Cc1nc(S)cc(Cc2ccccc2)n1

bond	radicals formed	bond dissociation enthalpy (kJ/mol)
C-H	O=Cc1nc(S)[c]c(Cc2ccccc2)n1 + hydrogen atom ([H])	482
C-H	O=Cc1nc(S)cc(Cc2cc[c]cc2)n1 + hydrogen atom ([H])	473
C-H	O=Cc1nc(S)cc(Cc2[c]cccc2)n1 + hydrogen atom ([H])	472
C-H	O=Cc1nc(S)cc(Cc2c[c]ccc2)n1 + hydrogen atom ([H])	472
C-C	[CH2]c1cc(S)nc(C=O)n1 + phenyl radical ([c]1ccccc1)	392
C-H	O=[C]c1nc(S)cc(Cc2ccccc2)n1 + hydrogen atom ([H])	383
C-C	formyl radical ([CH]=O) + Sc1cc(Cc2ccccc2)n[c]n1	383
S-H	O=Cc1nc([S])cc(Cc2ccccc2)n1 + hydrogen atom ([H])	376
C-C	O=Cc1n[c]cc(S)n1 + benzyl radical ([CH2]c1ccccc1)	375
C-S	O=Cc1n[c]cc(Cc2ccccc2)n1 + sulfanyl radical ([SH])	360
C-H	O=Cc1nc(S)cc([CH]c2ccccc2)n1 + hydrogen atom ([H])	354

## CP(C)c1nnc(NO)cc1C(F)(F)F

bond	radicals formed	bond dissociation enthalpy (kJ/mol)
C-F	CP(C)c1nnc(NO)cc1[C](F)F + fluorine atom ([F])	491
C-H	CP(C)c1nnc(NO)[c]c1C(F)(F)F + hydrogen atom ([H])	475
C-C	CP(C)c1[c]cc(NO)nn1 + F[C](F)F	438
C-H	[CH2]P(C)c1nnc(NO)cc1C(F)(F)F + hydrogen atom ([H])	413
C-N	CP(C)c1nn[c]cc1C(F)(F)F + [NH]O	361
C-P	C[P]C + ONc1cc(C(F)(F)F)[c]nn1	345
N-H	CP(C)c1nnc([N]O)cc1C(F)(F)F + hydrogen atom ([H])	324
O-H	CP(C)c1nnc(N[O])cc1C(F)(F)F + hydrogen atom ([H])	308
C-P	methyl radical ([CH3]) + C[P]c1nnc(NO)cc1C(F)(F)F	298
N-O	CP(C)c1nnc([NH])cc1C(F)(F)F + hydroxyl radical ([OH])	229

## COC(=O)C(O)Cc1ccc(F)cc1

bond	radicals formed	bond dissociation enthalpy (kJ/mol)
C-F	COC(=O)C(O)Cc1cc[c]cc1 + fluorine atom ([F])	530
C-H	COC(=O)C(O)Cc1c[c]c(F)cc1 + hydrogen atom ([H])	481
C-H	COC(=O)C(O)Cc1[c]cc(F)cc1 + hydrogen atom ([H])	472
O-H	COC(=O)C([O])Cc1ccc(F)cc1 + hydrogen atom ([H])	462
C-C	[CH2]C(O)C(=O)OC + Fc1cc[c]cc1	443
C-O	methoxy radical (C[O]) + O=[C]C(O)Cc1ccc(F)cc1	430
C-H	[CH2]OC(=O)C(O)Cc1ccc(F)cc1 + hydrogen atom ([H])	419
C-H	COC(=O)C(O)[CH]c1ccc(F)cc1 + hydrogen atom ([H])	385
C-O	COC(=O)[CH]Cc1ccc(F)cc1 + hydroxyl radical ([OH])	384
C-C	CO[C]=O + O[CH]Cc1ccc(F)cc1	381
C-O	methyl radical ([CH3]) + [O]C(=O)C(O)Cc1ccc(F)cc1	378
C-H	COC(=O)[C](O)Cc1ccc(F)cc1 + hydrogen atom ([H])	352
C-C	COC(=O)[CH]O + [CH2]c1ccc(F)cc1	272